**Reaction thermochemistry, calculated (gas phase, 298.15 K, ±2 kJ/mol)**

reaction	type	heat of reaction (kJ/mol)	Gibbs energy of reaction (kJ/mol)
CCC1C=COC(O)C1 = CCC1C=COC=C1 + O (water)	reverse of the addition of water to the C=C bond	58.0	8.9
CCC1C=COC(Br)C1 = CCC1C=COC=C1 + Br (hydrogen bromide)	reverse of the addition of hydrogen bromide to the C=C bond	65.1	18.4
CCC1C=COCC1Cl = CCC1C=COC=C1 + Cl (hydrogen chloride)	reverse of the addition of hydrogen chloride to the C=C bond	49.8	3.9
CC (ethane) + CC1C=COC=C1 = CCC1C=COC=C1 + C (methane)	reverse of the exchange of groups with methane	-11.7	-8.2
CCC1C=COC(Br)C1Br = CCC1C=COC=C1 + BrBr (bromine)	reverse of the addition of bromine to the C=C bond	112.2	61.6
CCC1C=COCC1Br = CCC1C=COC=C1 + Br (hydrogen bromide)	reverse of the addition of hydrogen bromide to the C=C bond	58.1	12.2
CC(Cl)C1C=COC=C1 + Cl (hydrogen chloride) = CCC1C=COC=C1 + ClCl (chlorine)	reverse of the chlorination of a saturated carbon	134.0	130.9
CCC1C=COCC1 = CCC1C=COC=C1 + [H][H] (hydrogen)	reverse of the hydrogenation of the C=C bond	105.6	67.6